## Reaction thermochemistry, computed (isolated molecules, 298.15 K, ±0.6 kcal/mol)

{"reaction": "CC(C)C1NCCC1S(=O)(=O)NC1CCCS1 + C → CC + CCC1NCCC1S(=O)(=O)NC1CCCS1", "delta_h_kcal_per_mol": 4.7, "delta_g_kcal_per_mol": 3.2, "log10_k": -2.4}
{"reaction": "CC(C)C1NCCC1S(=O)(=O)NC1CCCS1 + ClCl → CC(C)C1(Cl)NCCC1S(=O)(=O)NC1CCCS1 + Cl", "delta_h_kcal_per_mol": -34.6, "delta_g_kcal_per_mol": -33.4, "log10_k": 24.5}
{"reaction": "CC(C)C1NCCC1S(=O)(=O)NC1CCCS1 + ClCl → CC(C)C1NCCC1S(=O)(=O)NC1(Cl)CCCS1 + Cl", "delta_h_kcal_per_mol": -27.9, "delta_g_kcal_per_mol": -27.1, "log10_k": 19.8}
{"reaction": "CC(C)C1NCCC1S(=O)(=O)NC1CCCS1 + OO → CC(C)C1NCCC1S(=O)(=O)NC1CCCS1=O + O", "delta_h_kcal_per_mol": -51.0, "delta_g_kcal_per_mol": -49.5, "log10_k": 36.3}
{"reaction": "CC(C)C1NCCCS1 + ClCl → CC(C)C1NC(Cl)CCS1 + Cl", "delta_h_kcal_per_mol": -34.1, "delta_g_kcal_per_mol": -33.5, "log10_k": 24.6}
{"reaction": "CC(C)C1NCCCS1 + OO → CC(C)C1NCCCS1=O + O", "delta_h_kcal_per_mol": -52.7, "delta_g_kcal_per_mol": -51.2, "log10_k": 37.5}
{"reaction": "CC(C)C1NCCCS1 + ClCl → CC(C)(Cl)C1NCCCS1 + Cl", "delta_h_kcal_per_mol": -32.5, "delta_g_kcal_per_mol": -31.5, "log10_k": 23.1}
{"reaction": "CC(C)C1NCCCS1 + C → CC1NCCCS1 + CCC", "delta_h_kcal_per_mol": 3.4, "delta_g_kcal_per_mol": 1.5, "log10_k": -1.1}
{"reaction": "CC(C)C1OSCC1C + C → CC + CCC1OSCC1C", "delta_h_kcal_per_mol": 3.4, "delta_g_kcal_per_mol": 1.8, "log10_k": -1.3}
{"reaction": "CC(C)C1OSCC1C + ClCl → CC(C)C1OSC(Cl)C1C + Cl", "delta_h_kcal_per_mol": -28.9, "delta_g_kcal_per_mol": -28.5, "log10_k": 20.9}
{"reaction": "CC(C)C1OSCC1C + C → CC1CSOC1C + CCC", "delta_h_kcal_per_mol": 3.5, "delta_g_kcal_per_mol": 1.1, "log10_k": -0.8}
{"reaction": "CC(C)C1OSCC1C + ClCl → CC(C)C1OSCC1(C)Cl + Cl", "delta_h_kcal_per_mol": -29.4, "delta_g_kcal_per_mol": -28.5, "log10_k": 20.9}